Computed conformers (isolated molecules, atoms numbered as in the SMILES, hydrogens last, ±0.1 kcal/mol):

**O=C(Cc1ccco1)C[C@@H](O)F**

conformer  shape                                                                                                                          energy above the lowest (kcal/mol)
1          O1-C2-C3-C4 138°; C2-C3-C4-C5 117°; O1-C2-C9-C10 32°; C2-C9-C10-O11 -57°; C9-C10-O11-H21 45°; hydrogen bond O11-H···O1 1.92 Å  0.00
2          O1-C2-C3-C4 138°; C2-C3-C4-C5 119°; O1-C2-C9-C10 47°; C2-C9-C10-O11 -60°; C9-C10-O11-H21 40°; hydrogen bond O11-H···O1 1.93 Å  0.04
3          O1-C2-C3-C4 132°; C2-C3-C4-C5 -87°; O1-C2-C9-C10 37°; C2-C9-C10-O11 -58°; C9-C10-O11-H21 44°; hydrogen bond O11-H···O1 1.92 Å  0.36
4          O1-C2-C3-C4 -119°; C2-C3-C4-C5 83°; O1-C2-C9-C10 30°; C2-C9-C10-O11 -57°; C9-C10-O11-H21 46°; hydrogen bond O11-H···O1 1.93 Å  0.70
5          O1-C2-C3-C4 -114°; C2-C3-C4-C5 87°; O1-C2-C9-C10 38°; C2-C9-C10-O11 -58°; C9-C10-O11-H21 43°; hydrogen bond O11-H···O1 1.93 Å  0.72

**O=C(Cc1cccs1)C[C@@H](O)B(O)O**

conformer  shape                                                                                                                               energy above the lowest (kcal/mol)
1          O1-C2-C3-C4 -131°; C2-C3-C4-C5 -109°; O1-C2-C9-C10 -20°; C2-C9-C10-O11 -69°; C9-C10-O11-H23 -71°; hydrogen bond O13-H···O11 2.19 Å  0.00
2          O1-C2-C3-C4 115°; C2-C3-C4-C5 -60°; O1-C2-C9-C10 81°; C2-C9-C10-O11 61°; C9-C10-O11-H23 126°; hydrogen bond O11-H···O13 2.14 Å      3.45
3          O1-C2-C3-C4 -126°; C2-C3-C4-C5 -119°; O1-C2-C9-C10 -134°; C2-C9-C10-O11 49°; C9-C10-O11-H23 109°; hydrogen bond O11-H···O13 2.18 Å  3.49

**O=C(Cc1cccs1)C[C@@H](O)C(=O)O**

conformer  shape                                                                                                                                                             energy above the lowest (kcal/mol)
1          O1-C2-C3-C4 134°; C2-C3-C4-C5 106°; O1-C2-C9-C10 31°; C2-C9-C10-O11 -64°; C9-C10-O11-H23 46°; hydrogen bond O11-H···O1 1.95 Å; hydrogen bond O14-H···O11 1.99 Å   0.00
2          O1-C2-C3-C4 132°; C2-C3-C4-C5 107°; O1-C2-C9-C10 20°; C2-C9-C10-O11 159°; C9-C10-O11-H23 122°; hydrogen bond O11-H···O13 1.97 Å; hydrogen bond O14-H···O1 1.74 Å  0.27
3          O1-C2-C3-C4 118°; C2-C3-C4-C5 110°; O1-C2-C9-C10 -12°; C2-C9-C10-O11 62°; C9-C10-O11-H23 -62°; hydrogen bond O11-H···O1 2.04 Å; hydrogen bond O14-H···O11 1.89 Å  0.51
4          O1-C2-C3-C4 105°; C2-C3-C4-C5 -66°; O1-C2-C9-C10 -15°; C2-C9-C10-O11 62°; C9-C10-O11-H23 -61°; hydrogen bond O11-H···O1 2.02 Å; hydrogen bond O14-H···O11 1.89 Å  0.62
5          O1-C2-C3-C4 8°; C2-C3-C4-C5 98°; O1-C2-C9-C10 21°; C2-C9-C10-O11 159°; C9-C10-O11-H23 124°; hydrogen bond O11-H···O13 1.97 Å; hydrogen bond O14-H···O1 1.74 Å     1.35

**O=C(Cc1cccs1)C[C@@H](O)Cc1ccccc1**

conformer  shape                                                                                                                           energy above the lowest (kcal/mol)
1          O1-C2-C3-C4 152°; C2-C3-C4-C5 98°; O1-C2-C9-C10 31°; C2-C9-C10-O11 -65°; C9-C10-O11-H27 54°; hydrogen bond O11-H···O1 2.06 Å    0.00
2          O1-C2-C3-C4 121°; C2-C3-C4-C5 -70°; O1-C2-C9-C10 27°; C2-C9-C10-O11 -67°; C9-C10-O11-H27 57°; hydrogen bond O11-H···O1 2.10 Å   0.23
3          O1-C2-C3-C4 111°; C2-C3-C4-C5 112°; O1-C2-C9-C10 -13°; C2-C9-C10-O11 63°; C9-C10-O11-H27 -63°; hydrogen bond O11-H···O1 2.08 Å  0.73
4          O1-C2-C3-C4 103°; C2-C3-C4-C5 -61°; O1-C2-C9-C10 -21°; C2-C9-C10-O11 171°; C9-C10-O11-H27 176°                                  0.94
5          O1-C2-C3-C4 133°; C2-C3-C4-C5 108°; O1-C2-C9-C10 82°; C2-C9-C10-O11 62°; C9-C10-O11-H27 178°                                    0.96

**O=C(Cc1cccs1)C[C@@H](O)Oc1ccccc1**

conformer  shape                                                                                                                          energy above the lowest (kcal/mol)
1          O1-C2-C3-C4 129°; C2-C3-C4-C5 110°; O1-C2-C9-C10 56°; C2-C9-C10-O11 -64°; C9-C10-O11-H27 41°; hydrogen bond O11-H···O1 1.97 Å  0.00
2          O1-C2-C3-C4 132°; C2-C3-C4-C5 115°; O1-C2-C9-C10 59°; C2-C9-C10-O11 -64°; C9-C10-O11-H27 40°; hydrogen bond O11-H···O1 1.97 Å  0.02
3          O1-C2-C3-C4 127°; C2-C3-C4-C5 115°; O1-C2-C9-C10 54°; C2-C9-C10-O11 -64°; C9-C10-O11-H27 42°; hydrogen bond O11-H···O1 1.97 Å  0.03
4          O1-C2-C3-C4 128°; C2-C3-C4-C5 107°; O1-C2-C9-C10 37°; C2-C9-C10-O11 -60°; C9-C10-O11-H27 47°; hydrogen bond O11-H···O1 1.93 Å  0.17
5          O1-C2-C3-C4 1°; C2-C3-C4-C5 -90°; O1-C2-C9-C10 61°; C2-C9-C10-O11 -64°; C9-C10-O11-H27 40°; hydrogen bond O11-H···O1 1.99 Å    0.99

**O=C(Cc1cccs1)C[C@@H](O)[N+](=O)[O-]**

conformer  shape                                                                                                                          energy above the lowest (kcal/mol)
1          O1-C2-C3-C4 -115°; C2-C3-C4-C5 55°; O1-C2-C9-C10 36°; C2-C9-C10-O11 -53°; C9-C10-O11-H23 42°; hydrogen bond O11-H···O1 1.91 Å  0.00
2          O1-C2-C3-C4 133°; C2-C3-C4-C5 106°; O1-C2-C9-C10 20°; C2-C9-C10-O11 -57°; C9-C10-O11-H23 53°; hydrogen bond O11-H···O1 1.98 Å  0.79
3          O1-C2-C3-C4 129°; C2-C3-C4-C5 113°; O1-C2-C9-C10 58°; C2-C9-C10-O11 -54°; C9-C10-O11-H23 32°; hydrogen bond O11-H···O1 1.93 Å  0.82
4          O1-C2-C3-C4 128°; C2-C3-C4-C5 -70°; O1-C2-C9-C10 21°; C2-C9-C10-O11 -57°; C9-C10-O11-H23 52°; hydrogen bond O11-H···O1 1.98 Å  1.08